Conformers of OCSc1nccnc1B(O)O, computed (gas phase, atoms numbered as in the SMILES, hydrogens last, ±0.1 kcal/mol)

{"conformer": "1", "shape": "H13-O1-C2-S3 -67°; O1-C2-S3-C4 74°; C2-S3-C4-N5 -23°; N8-C9-B10-O11 169°; C9-B10-O11-H18 -1°; hydrogen bond O1-H···N5 2.11 Å; hydrogen bond O12-H···N8 2.17 Å", "relative_energy_kcal_per_mol": 0.00}
{"conformer": "2", "shape": "H13-O1-C2-S3 59°; O1-C2-S3-C4 58°; C2-S3-C4-N5 94°; N8-C9-B10-O11 -7°; C9-B10-O11-H18 2°; hydrogen bond O11-H···N8 2.17 Å", "relative_energy_kcal_per_mol": 3.77}
{"conformer": "3", "shape": "H13-O1-C2-S3 49°; O1-C2-S3-C4 63°; C2-S3-C4-N5 -115°; N8-C9-B10-O11 -2°; C9-B10-O11-H18 1°; hydrogen bond O11-H···N8 2.10 Å", "relative_energy_kcal_per_mol": 6.15}
{"conformer": "4", "shape": "H13-O1-C2-S3 54°; O1-C2-S3-C4 72°; C2-S3-C4-N5 20°; N8-C9-B10-O11 -43°; C9-B10-O11-H18 176°", "relative_energy_kcal_per_mol": 10.82}
{"conformer": "5", "shape": "H13-O1-C2-S3 -43°; O1-C2-S3-C4 -61°; C2-S3-C4-N5 92°; N8-C9-B10-O11 78°; C9-B10-O11-H18 -179°", "relative_energy_kcal_per_mol": 12.55}